# Vibrations, computed (isolated molecules, harmonic)

## C[C@H](c1ncn[nH]1)[C@H]1C[C@H]2CCC[C@H]2CN1, C12H20N4

Frequencies (harmonic, cm-1): 29, 47, 68, 103, 110, 162, 190, 211, 226, 240, 272, 305, 350, 364, 411, 424, 506, 571, 603, 614, 660, 690, 693, 730, 774, 796, 809, 843, 884, 899, 905, 910, 928, 949, 970, 979, 1008, 1013, 1023, 1045, 1050, 1062, 1076, 1097, 1122, 1130, 1141, 1162, 1186, 1190, 1212, 1216, 1231, 1240, 1250, 1268, 1286, 1303, 1307, 1318, 1326, 1329, 1333, 1353, 1364, 1369, 1383, 1394, 1405, 1417, 1429, 1430, 1481, 1494, 1497, 1500, 1504, 1505, 1519, 1523, 1530, 1588, 2886, 2934, 3024, 3024, 3029, 3033, 3045, 3050, 3055, 3064, 3068, 3082, 3083, 3096, 3115, 3124, 3151, 3275, 3501, 3671
Zero-point energy: 8.750 eV
Entropy at 298.15 K (vibrations below 60 cm^-1 counted as 60): 496.1 J/(mol K)
Rotational constants (GHz): 1.424, 0.272, 0.258

## C[C@H](c1ncn[nH]1)[C@H]1C[C@@H]2CCC[C@@H]2CN1, C12H20N4

Frequencies (harmonic, cm-1): 42, 61, 82, 89, 141, 170, 190, 210, 240, 255, 287, 302, 324, 347, 434, 494, 508, 563, 604, 634, 664, 677, 688, 754, 782, 794, 802, 842, 857, 901, 907, 913, 934, 966, 976, 982, 1003, 1023, 1030, 1045, 1056, 1074, 1082, 1096, 1110, 1130, 1146, 1151, 1176, 1195, 1209, 1220, 1246, 1259, 1266, 1274, 1289, 1295, 1304, 1307, 1329, 1332, 1339, 1346, 1361, 1369, 1387, 1394, 1399, 1416, 1424, 1438, 1484, 1492, 1495, 1496, 1500, 1503, 1510, 1512, 1525, 1581, 2944, 2956, 2993, 3026, 3043, 3044, 3050, 3052, 3057, 3067, 3080, 3086, 3088, 3096, 3115, 3128, 3146, 3269, 3489, 3577
Zero-point energy: 8.762 eV
Entropy at 298.15 K (vibrations below 60 cm^-1 counted as 60): 491.3 J/(mol K)
Rotational constants (GHz): 1.174, 0.314, 0.285

## C[C@H](c1ncn[nH]1)n1cc(C=O)nn1, C7H8N6O

Frequencies (harmonic, cm-1): 27, 56, 98, 128, 134, 155, 188, 243, 252, 298, 352, 371, 471, 514, 646, 661, 710, 718, 726, 736, 771, 796, 843, 906, 976, 984, 1016, 1037, 1043, 1052, 1085, 1111, 1130, 1172, 1197, 1230, 1294, 1299, 1318, 1322, 1332, 1378, 1415, 1426, 1444, 1497, 1498, 1508, 1520, 1577, 1591, 1754, 2990, 3054, 3113, 3142, 3151, 3277, 3290, 3626
Zero-point energy: 4.504 eV
Entropy at 298.15 K (vibrations below 60 cm^-1 counted as 60): 454.8 J/(mol K)
Rotational constants (GHz): 1.748, 0.362, 0.346

## C[C@H](c1ncnc(CN)n1)c1[nH]ccc1N(C)C, C12H18N6

Frequencies (harmonic, cm-1): 13, 19, 34, 46, 68, 113, 139, 146, 153, 166, 219, 223, 239, 244, 248, 268, 278, 315, 377, 415, 425, 449, 457, 464, 518, 568, 613, 632, 656, 678, 700, 715, 753, 793, 824, 852, 898, 906, 916, 952, 963, 1005, 1006, 1014, 1065, 1067, 1082, 1111, 1118, 1124, 1144, 1165, 1178, 1187, 1192, 1219, 1226, 1247, 1278, 1300, 1322, 1329, 1369, 1382, 1393, 1415, 1428, 1438, 1439, 1458, 1463, 1475, 1486, 1491, 1498, 1500, 1502, 1507, 1510, 1530, 1589, 1610, 1640, 1680, 2960, 2964, 3018, 3046, 3053, 3066, 3071, 3093, 3116, 3124, 3124, 3140, 3179, 3247, 3273, 3505, 3578, 3682
Zero-point energy: 8.237 eV
Entropy at 298.15 K (vibrations below 60 cm^-1 counted as 60): 569.6 J/(mol K)
Rotational constants (GHz): 0.598, 0.350, 0.324